Computed conformers of CCO[C@](C)(c1cnc(S)c(OCCN)c1C)C(C)C (gas phase, atoms numbered as in the SMILES, hydrogens last, from a machine-learned potential, ±0.1 kcal/mol)

conformer: shape | ΔE (kcal/mol)
1: C1-C2-O3-C4 -112°; C2-O3-C4-C5 62°; O3-C4-C6-C7 141°; N8-C9-S10-H30 -1°; C9-C11-O12-C13 -97° | 0.00
2: C1-C2-O3-C4 178°; C2-O3-C4-C5 60°; O3-C4-C6-C7 144°; N8-C9-S10-H30 -3°; C9-C11-O12-C13 -81° | 0.26
3: C1-C2-O3-C4 176°; C2-O3-C4-C5 53°; O3-C4-C6-C7 159°; N8-C9-S10-H30 176°; C9-C11-O12-C13 -92° | 0.48
4: C1-C2-O3-C4 165°; C2-O3-C4-C5 56°; O3-C4-C6-C7 -28°; N8-C9-S10-H30 -4°; C9-C11-O12-C13 -80° | 2.84
5: C1-C2-O3-C4 -121°; C2-O3-C4-C5 64°; O3-C4-C6-C7 -35°; N8-C9-S10-H30 -5°; C9-C11-O12-C13 -91° | 2.89